Effects of one substituent, calculated (gas phase, 298.15 K, ±2 kJ/mol):

**Bond dissociation enthalpy**

substituent	molecule	product	bond dissociation enthalpy (kJ/mol)
methylsulfonyl	CC(=O)Oc1cccc(NCS(C)(=O)=O)c1	CC(=O)Oc1cc[c]c(NCS(C)(=O)=O)c1 + [H]	467.8
isopropyl	CC(=O)Oc1cccc(NCC(C)C)c1	CC(=O)Oc1cc[c]c(NCC(C)C)c1 + [H]	472.5
hydroxymethyl	CC(=O)Oc1cccc(NCCO)c1	CC(=O)Oc1cc[c]c(NCCO)c1 + [H]	473.0
vinyl	C=CCNc1cccc(OC(C)=O)c1	C=CCNc1[c]ccc(OC(C)=O)c1 + [H]	473.3
hydroxy	CC(=O)Oc1cccc(NCO)c1	CC(=O)Oc1cc[c]c(NCO)c1 + [H]	473.3
ethynyl	C#CCNc1cccc(OC(C)=O)c1	C#CCNc1[c]ccc(OC(C)=O)c1 + [H]	473.6
formyl	CC(=O)Oc1cccc(NCC=O)c1	CC(=O)Oc1cc[c]c(NCC=O)c1 + [H]	474.1
trifluoromethyl	CC(=O)Oc1cccc(NCC(F)(F)F)c1	CC(=O)Oc1cc[c]c(NCC(F)(F)F)c1 + [H]	474.5
methyl	CCNc1cccc(OC(C)=O)c1	CCNc1[c]ccc(OC(C)=O)c1 + [H]	474.5
tert-butyl	CC(=O)Oc1cccc(NCC(C)(C)C)c1	CC(=O)Oc1cc[c]c(NCC(C)(C)C)c1 + [H]	474.6
carbamoyl	CC(=O)Oc1cccc(NCC(N)=O)c1	CC(=O)Oc1cc[c]c(NCC(N)=O)c1 + [H]	474.7
H	CNc1cccc(OC(C)=O)c1	CNc1[c]ccc(OC(C)=O)c1 + [H]	474.7
nitro	CC(=O)Oc1cccc(NC[N+](=O)[O-])c1	CC(=O)Oc1cc[c]c(NC[N+](=O)[O-])c1 + [H]	474.8
phenyl	CC(=O)Oc1cccc(NCc2ccccc2)c1	CC(=O)Oc1cc[c]c(NCc2ccccc2)c1 + [H]	474.9
aminomethyl	CC(=O)Oc1cccc(NCCN)c1	CC(=O)Oc1cc[c]c(NCCN)c1 + [H]	474.9
cyano	CC(=O)Oc1cccc(NCC#N)c1	CC(=O)Oc1cc[c]c(NCC#N)c1 + [H]	475.2
dimethylamino	CC(=O)Oc1cccc(NCN(C)C)c1	CC(=O)Oc1cc[c]c(NCN(C)C)c1 + [H]	475.2
methoxy	COCNc1cccc(OC(C)=O)c1	COCNc1[c]ccc(OC(C)=O)c1 + [H]	475.6
ethyl	CCCNc1cccc(OC(C)=O)c1	CCCNc1[c]ccc(OC(C)=O)c1 + [H]	475.7
methoxycarbonyl	COC(=O)CNc1cccc(OC(C)=O)c1	COC(=O)CNc1[c]ccc(OC(C)=O)c1 + [H]	475.8
amino	CC(=O)Oc1cccc(NCN)c1	CC(=O)Oc1cc[c]c(NCN)c1 + [H]	475.8
cyclopropyl	CC(=O)Oc1cccc(NCC2CC2)c1	CC(=O)Oc1cc[c]c(NCC2CC2)c1 + [H]	476.0
carboxy	CC(=O)Oc1cccc(NCC(=O)O)c1	CC(=O)Oc1cc[c]c(NCC(=O)O)c1 + [H]	476.1
acetyl	CC(=O)CNc1cccc(OC(C)=O)c1	CC(=O)CNc1[c]ccc(OC(C)=O)c1 + [H]	476.1
chloro	CC(=O)Oc1cccc(NCCl)c1	CC(=O)Oc1cc[c]c(NCCl)c1 + [H]	476.3
acetoxy	CC(=O)OCNc1cccc(OC(C)=O)c1	CC(=O)OCNc1[c]ccc(OC(C)=O)c1 + [H]	476.5
methylthio	CSCNc1cccc(OC(C)=O)c1	CSCNc1[c]ccc(OC(C)=O)c1 + [H]	476.5
fluoro	CC(=O)Oc1cccc(NCF)c1	CC(=O)Oc1cc[c]c(NCF)c1 + [H]	476.7
mercapto	CC(=O)Oc1cccc(NCS)c1	CC(=O)Oc1cc[c]c(NCS)c1 + [H]	476.8
bromo	CC(=O)Oc1cccc(NCBr)c1	CC(=O)Oc1cc[c]c(NCBr)c1 + [H]	477.2
acetamido	CC(=O)NCNc1cccc(OC(C)=O)c1	CC(=O)NCNc1[c]ccc(OC(C)=O)c1 + [H]	477.7

substituent	molecule	product	bond dissociation enthalpy (kJ/mol)
isopropenyl	C#CCC(F)CC(=C)C	C#CC[C](F)CC(=C)C + [H]	413.8
isopropyl	C#CCC(F)CC(C)C	C#CC[C](F)CC(C)C + [H]	414.3
cyclobutyl	C#CCC(F)CC1CCC1	C#CC[C](F)CC1CCC1 + [H]	414.9
4-methylphenyl	C#CCC(F)Cc1ccc(C)cc1	C#CC[C](F)Cc1ccc(C)cc1 + [H]	415.2
H	C#CCC(C)F	C#CC[C](C)F + [H]	415.3
2-thienyl	C#CCC(F)Cc1cccs1	C#CC[C](F)Cc1cccs1 + [H]	416.8
amino	C#CCC(F)CN	C#CC[C](F)CN + [H]	419.8

**Deprotonation enthalpy**

substituent	molecule	product	deprotonation enthalpy (kJ/mol)
hydroxy	CC(=O)CCC(=O)O	CC(=O)[CH-]CC(=O)O	1431.4
4-cyanophenyl	CC(=O)CCC(=O)c1ccc(C#N)cc1	CC(=O)[CH-]CC(=O)c1ccc(C#N)cc1	1444.1
cyano	CC(=O)CCC(=O)C#N	CC(=O)[CH-]CC(=O)C#N	1456.6
4-pyridyl	CC(=O)CCC(=O)c1ccncc1	CC(=O)[CH-]CC(=O)c1ccncc1	1458.5
2-hydroxyethyl	CC(=O)CCC(=O)CCO	CC(=O)[CH-]CC(=O)CCO	1462.2
amino	CC(=O)CCC(N)=O	CC(=O)[CH-]CC(N)=O	1465.0
acetoxy	CC(=O)CCC(=O)OC(C)=O	CC(=O)[CH-]CC(=O)OC(C)=O	1471.5
bromo	CC(=O)CCC(=O)Br	CC(=O)[CH-]CC(=O)Br	1472.9
fluoromethyl	CC(=O)CCC(=O)CF	CC(=O)[CH-]CC(=O)CF	1477.6
phenyl	CC(=O)CCC(=O)c1ccccc1	CC(=O)[CH-]CC(=O)c1ccccc1	1477.8
dimethylphosphino	CC(=O)CCC(=O)P(C)C	CC(=O)[CH-]CC(=O)P(C)C	1479.5
dimethylamino	CC(=O)CCC(=O)N(C)C	CC(=O)[CH-]CC(=O)N(C)C	1492.4
H	CC(=O)CCC=O	CC(=O)[CH-]CC=O	1493.9
methoxy	COC(=O)CCC(C)=O	COC(=O)C[CH-]C(C)=O	1520.6
ethyl	CCC(=O)CCC(C)=O	CCC(=O)C[CH-]C(C)=O	1527.7